Reaction enthalpies from bond strengths, calculated (isolated molecules, 298.15 K, bond dissociation enthalpies in kJ/mol, ±2 kJ/mol)

C=CCNS(=O)(=O)CC(N)=O + water (O) → C=CCNS(=O)(=O)CO + formamide (NC=O): ΔH 77 kJ/mol
  broken: C-C in C=CCNS(=O)(=O)CC(N)=O 377, O-H in water (O) 496
  formed: C-O in C=CCNS(=O)(=O)CO 403, C-H in formamide (NC=O) 393

O=Cc1ncccn1 + methane (C) → acetaldehyde (CC=O) + pyrimidine (c1cncnc1): ΔH 11 kJ/mol
  broken: C-C in O=Cc1ncccn1 381, C-H in methane (C) 438
  formed: C-C in acetaldehyde (CC=O) 353, C-H in pyrimidine (c1cncnc1) 455

CC(=O)n1cnnc1 + hydrogen sulfide (S) → methanethiol (CS) + O=Cn1cnnc1: ΔH 51 kJ/mol
  broken: C-C in CC(=O)n1cnnc1 384, S-H in hydrogen sulfide (S) 380
  formed: C-S in methanethiol (CS) 311, C-H in O=Cn1cnnc1 402

CCc1cc(C(N)=O)[nH]n1 + hydrogen peroxide (OO) → CCc1cc(O)[nH]n1 + NC(=O)O: ΔH -273 kJ/mol
  broken: C-C in CCc1cc(C(N)=O)[nH]n1 457, O-O in hydrogen peroxide (OO) 210
  formed: C-O in CCc1cc(O)[nH]n1 483, C-O in NC(=O)O 457

Cc1ccc(C(Cc2ccc(N)cc2)N=O)cc1 + hydrogen fluoride (F) → fluoromethane (CF) + Nc1ccc(CC(N=O)c2ccccc2)cc1: ΔH 70 kJ/mol
  broken: C-C in Cc1ccc(C(Cc2ccc(N)cc2)N=O)cc1 433, F-H in hydrogen fluoride (F) 570
  formed: C-F in fluoromethane (CF) 461, C-H in Nc1ccc(CC(N=O)c2ccccc2)cc1 472